# Deprotonation enthalpies, calculated (isolated molecules, 298.15 K, from a machine-learned potential, ±2 kJ/mol)

## COc1c[nH]c2ccccc12

ion formed,atom,deprotonation enthalpy (kJ/mol)
COc1c[n-]c2ccccc12,N,1466

## CSCC(=O)CN(C)C

ion formed,atom,deprotonation enthalpy (kJ/mol)
CS[CH-]C(=O)CN(C)C,C,1488
CSCC(=O)[CH-]N(C)C,C,1506

## C=CNC(C=C)CC(=O)O

ion formed,atom,deprotonation enthalpy (kJ/mol)
C=CNC(C=C)CC(=O)[O-],O,1403
C=CNC(C=C)[CH-]C(=O)O,C,1498

## CC(=O)OOCc1ccc(Cl)cc1

ion formed,atom,deprotonation enthalpy (kJ/mol)
[CH2-]C(=O)OOCc1ccc(Cl)cc1,C,1506